Bond dissociation enthalpies, computed (gas phase, 298.15 K, machine-learned potential, ±1.8 kJ/mol)

CC(N)CC#N:

{"bond": "C-C", "radicals_formed": "C[CH]N + [CH2]C#N", "bond_dissociation_enthalpy_kj_per_mol": 325}
{"bond": "C-C", "radicals_formed": "[CH3] (methyl radical) + N#CC[CH]N", "bond_dissociation_enthalpy_kj_per_mol": 351}
{"bond": "C-N", "radicals_formed": "C[CH]CC#N + [NH2] (amino radical)", "bond_dissociation_enthalpy_kj_per_mol": 369}
{"bond": "C-H", "radicals_formed": "C[C](N)CC#N + [H] (hydrogen atom)", "bond_dissociation_enthalpy_kj_per_mol": 384}
{"bond": "C-H", "radicals_formed": "CC(N)[CH]C#N + [H] (hydrogen atom)", "bond_dissociation_enthalpy_kj_per_mol": 394}
{"bond": "N-H", "radicals_formed": "CC([NH])CC#N + [H] (hydrogen atom)", "bond_dissociation_enthalpy_kj_per_mol": 424}
{"bond": "C-H", "radicals_formed": "[CH2]C(N)CC#N + [H] (hydrogen atom)", "bond_dissociation_enthalpy_kj_per_mol": 429}
{"bond": "C-C", "radicals_formed": "[CH2]C(C)N + [C]#N", "bond_dissociation_enthalpy_kj_per_mol": 514}

CC(N)CC(=O)O:

{"bond": "C-C", "radicals_formed": "C[CH]N + [CH2]C(=O)O", "bond_dissociation_enthalpy_kj_per_mol": 338}
{"bond": "C-C", "radicals_formed": "[CH3] (methyl radical) + N[CH]CC(=O)O", "bond_dissociation_enthalpy_kj_per_mol": 349}
{"bond": "C-N", "radicals_formed": "C[CH]CC(=O)O + [NH2] (amino radical)", "bond_dissociation_enthalpy_kj_per_mol": 366}
{"bond": "C-H", "radicals_formed": "C[C](N)CC(=O)O + [H] (hydrogen atom)", "bond_dissociation_enthalpy_kj_per_mol": 383}
{"bond": "C-C", "radicals_formed": "[CH2]C(C)N + O=[C]O", "bond_dissociation_enthalpy_kj_per_mol": 398}
{"bond": "C-H", "radicals_formed": "CC(N)[CH]C(=O)O + [H] (hydrogen atom)", "bond_dissociation_enthalpy_kj_per_mol": 403}
{"bond": "N-H", "radicals_formed": "CC([NH])CC(=O)O + [H] (hydrogen atom)", "bond_dissociation_enthalpy_kj_per_mol": 426}
{"bond": "C-H", "radicals_formed": "[CH2]C(N)CC(=O)O + [H] (hydrogen atom)", "bond_dissociation_enthalpy_kj_per_mol": 429}
{"bond": "C-O", "radicals_formed": "CC(N)C[C]=O + [OH] (hydroxyl radical)", "bond_dissociation_enthalpy_kj_per_mol": 460}
{"bond": "O-H", "radicals_formed": "CC(N)CC([O])=O + [H] (hydrogen atom)", "bond_dissociation_enthalpy_kj_per_mol": 461}

CC(N)CCC#N:

{"bond": "C-C", "radicals_formed": "[CH3] (methyl radical) + N#CCC[CH]N", "bond_dissociation_enthalpy_kj_per_mol": 350}
{"bond": "C-C", "radicals_formed": "[CH2]C(C)N + [CH2]C#N", "bond_dissociation_enthalpy_kj_per_mol": 355}
{"bond": "C-C", "radicals_formed": "C[CH]N + [CH2]CC#N", "bond_dissociation_enthalpy_kj_per_mol": 355}
{"bond": "C-N", "radicals_formed": "C[CH]CCC#N + [NH2] (amino radical)", "bond_dissociation_enthalpy_kj_per_mol": 364}
{"bond": "C-H", "radicals_formed": "C[C](N)CCC#N + [H] (hydrogen atom)", "bond_dissociation_enthalpy_kj_per_mol": 384}
{"bond": "C-H", "radicals_formed": "CC(N)C[CH]C#N + [H] (hydrogen atom)", "bond_dissociation_enthalpy_kj_per_mol": 390}
{"bond": "N-H", "radicals_formed": "CC([NH])CCC#N + [H] (hydrogen atom)", "bond_dissociation_enthalpy_kj_per_mol": 423}
{"bond": "C-H", "radicals_formed": "CC(N)[CH]CC#N + [H] (hydrogen atom)", "bond_dissociation_enthalpy_kj_per_mol": 424}
{"bond": "C-H", "radicals_formed": "[CH2]C(N)CCC#N + [H] (hydrogen atom)", "bond_dissociation_enthalpy_kj_per_mol": 429}
{"bond": "C-C", "radicals_formed": "[CH2]CC(C)N + [C]#N", "bond_dissociation_enthalpy_kj_per_mol": 509}

CC(N)CCO:

{"bond": "C-C", "radicals_formed": "[CH3] (methyl radical) + N[CH]CCO", "bond_dissociation_enthalpy_kj_per_mol": 356}
{"bond": "C-C", "radicals_formed": "C[CH]N + [CH2]CO", "bond_dissociation_enthalpy_kj_per_mol": 358}
{"bond": "C-N", "radicals_formed": "C[CH]CCO + [NH2] (amino radical)", "bond_dissociation_enthalpy_kj_per_mol": 371}
{"bond": "C-C", "radicals_formed": "[CH2]C(C)N + [CH2]O", "bond_dissociation_enthalpy_kj_per_mol": 376}
{"bond": "C-H", "radicals_formed": "C[C](N)CCO + [H] (hydrogen atom)", "bond_dissociation_enthalpy_kj_per_mol": 384}
{"bond": "C-H", "radicals_formed": "CC(N)C[CH]O + [H] (hydrogen atom)", "bond_dissociation_enthalpy_kj_per_mol": 389}
{"bond": "C-O", "radicals_formed": "[CH2]CC(C)N + [OH] (hydroxyl radical)", "bond_dissociation_enthalpy_kj_per_mol": 404}
{"bond": "C-H", "radicals_formed": "CC(N)[CH]CO + [H] (hydrogen atom)", "bond_dissociation_enthalpy_kj_per_mol": 423}
{"bond": "N-H", "radicals_formed": "CC([NH])CCO + [H] (hydrogen atom)", "bond_dissociation_enthalpy_kj_per_mol": 423}
{"bond": "C-H", "radicals_formed": "[CH2]C(N)CCO + [H] (hydrogen atom)", "bond_dissociation_enthalpy_kj_per_mol": 428}
{"bond": "O-H", "radicals_formed": "CC(N)CC[O] + [H] (hydrogen atom)", "bond_dissociation_enthalpy_kj_per_mol": 448}

CC(N)CCl:

{"bond": "C-C", "radicals_formed": "[CH3] (methyl radical) + N[CH]CCl", "bond_dissociation_enthalpy_kj_per_mol": 339}
{"bond": "C-C", "radicals_formed": "C[CH]N + [CH2]Cl", "bond_dissociation_enthalpy_kj_per_mol": 347}
{"bond": "C-N", "radicals_formed": "C[CH]CCl + [NH2] (amino radical)", "bond_dissociation_enthalpy_kj_per_mol": 359}
{"bond": "C-Cl", "radicals_formed": "[CH2]C(C)N + [Cl] (chlorine atom)", "bond_dissociation_enthalpy_kj_per_mol": 362}
{"bond": "C-H", "radicals_formed": "C[C](N)CCl + [H] (hydrogen atom)", "bond_dissociation_enthalpy_kj_per_mol": 371}
{"bond": "C-H", "radicals_formed": "CC(N)[CH]Cl + [H] (hydrogen atom)", "bond_dissociation_enthalpy_kj_per_mol": 412}
{"bond": "N-H", "radicals_formed": "CC([NH])CCl + [H] (hydrogen atom)", "bond_dissociation_enthalpy_kj_per_mol": 425}
{"bond": "C-H", "radicals_formed": "[CH2]C(N)CCl + [H] (hydrogen atom)", "bond_dissociation_enthalpy_kj_per_mol": 427}

CC(N)Cc1ccccc1:

{"bond": "C-C", "radicals_formed": "C[CH]N + [CH2]c1ccccc1 (benzyl radical)", "bond_dissociation_enthalpy_kj_per_mol": 301}
{"bond": "C-C", "radicals_formed": "[CH3] (methyl radical) + N[CH]Cc1ccccc1", "bond_dissociation_enthalpy_kj_per_mol": 350}
{"bond": "C-N", "radicals_formed": "C[CH]Cc1ccccc1 + [NH2] (amino radical)", "bond_dissociation_enthalpy_kj_per_mol": 366}
{"bond": "C-H", "radicals_formed": "CC(N)[CH]c1ccccc1 + [H] (hydrogen atom)", "bond_dissociation_enthalpy_kj_per_mol": 378}
{"bond": "C-H", "radicals_formed": "C[C](N)Cc1ccccc1 + [H] (hydrogen atom)", "bond_dissociation_enthalpy_kj_per_mol": 382}
{"bond": "N-H", "radicals_formed": "CC([NH])Cc1ccccc1 + [H] (hydrogen atom)", "bond_dissociation_enthalpy_kj_per_mol": 422}
{"bond": "C-H", "radicals_formed": "[CH2]C(N)Cc1ccccc1 + [H] (hydrogen atom)", "bond_dissociation_enthalpy_kj_per_mol": 429}
{"bond": "C-C", "radicals_formed": "[CH2]C(C)N + [c]1ccccc1 (phenyl radical)", "bond_dissociation_enthalpy_kj_per_mol": 437}
{"bond": "C-H", "radicals_formed": "CC(N)Cc1c[c]ccc1 + [H] (hydrogen atom)", "bond_dissociation_enthalpy_kj_per_mol": 470}
{"bond": "C-H", "radicals_formed": "CC(N)Cc1cc[c]cc1 + [H] (hydrogen atom)", "bond_dissociation_enthalpy_kj_per_mol": 472}
{"bond": "C-H", "radicals_formed": "CC(N)Cc1[c]cccc1 + [H] (hydrogen atom)", "bond_dissociation_enthalpy_kj_per_mol": 472}

CC(N)N(C)C:

{"bond": "C-N", "radicals_formed": "C[CH]N + C[N]C", "bond_dissociation_enthalpy_kj_per_mol": 312}
{"bond": "C-N", "radicals_formed": "C[N]C(C)N + [CH3] (methyl radical)", "bond_dissociation_enthalpy_kj_per_mol": 325}
{"bond": "C-N", "radicals_formed": "C[CH]N(C)C + [NH2] (amino radical)", "bond_dissociation_enthalpy_kj_per_mol": 340}
{"bond": "C-C", "radicals_formed": "[CH3] (methyl radical) + CN(C)[CH]N", "bond_dissociation_enthalpy_kj_per_mol": 345}
{"bond": "C-H", "radicals_formed": "C[C](N)N(C)C + [H] (hydrogen atom)", "bond_dissociation_enthalpy_kj_per_mol": 383}
{"bond": "C-H", "radicals_formed": "[CH2]N(C)C(C)N + [H] (hydrogen atom)", "bond_dissociation_enthalpy_kj_per_mol": 384}
{"bond": "N-H", "radicals_formed": "CC([NH])N(C)C + [H] (hydrogen atom)", "bond_dissociation_enthalpy_kj_per_mol": 422}
{"bond": "C-H", "radicals_formed": "[CH2]C(N)N(C)C + [H] (hydrogen atom)", "bond_dissociation_enthalpy_kj_per_mol": 425}

CC(N)OC(F)(F)F:

{"bond": "C-C", "radicals_formed": "[CH3] (methyl radical) + N[CH]OC(F)(F)F", "bond_dissociation_enthalpy_kj_per_mol": 385}
{"bond": "C-N", "radicals_formed": "C[CH]OC(F)(F)F + [NH2] (amino radical)", "bond_dissociation_enthalpy_kj_per_mol": 387}
{"bond": "C-H", "radicals_formed": "C[C](N)OC(F)(F)F + [H] (hydrogen atom)", "bond_dissociation_enthalpy_kj_per_mol": 407}
{"bond": "C-O", "radicals_formed": "C[CH]N + [O]C(F)(F)F", "bond_dissociation_enthalpy_kj_per_mol": 418}
{"bond": "C-H", "radicals_formed": "[CH2]C(N)OC(F)(F)F + [H] (hydrogen atom)", "bond_dissociation_enthalpy_kj_per_mol": 434}
{"bond": "N-H", "radicals_formed": "CC([NH])OC(F)(F)F + [H] (hydrogen atom)", "bond_dissociation_enthalpy_kj_per_mol": 439}
{"bond": "C-O", "radicals_formed": "CC(N)[O] + F[C](F)F", "bond_dissociation_enthalpy_kj_per_mol": 446}
{"bond": "C-F", "radicals_formed": "CC(N)O[C](F)F + [F] (fluorine atom)", "bond_dissociation_enthalpy_kj_per_mol": 536}